**Calculated geometry (isolated molecules, Å, at the energy minimum)**

CCO[C@@H]1N[C@@](O)(C(N)=O)C[C@@H]1N, C7H15N3O3

Rotational constants (GHz): 1.289, 0.542, 0.455

28
CCO[C@@H]1N[C@@](O)(C(N)=O)C[C@@H]1N C7H15N3O3
C 3.1028 0.0292 -1.9884
C 2.4485 0.0736 -0.6296
O 1.1551 0.6258 -0.7849
C 0.4759 0.8547 0.4332
N 0.1094 -0.3335 1.1666
C -0.9747 -1.0079 0.4717
O -0.5022 -2.0630 -0.3275
C -1.9815 -1.6096 1.4624
N -2.1876 -0.8853 2.5802
O -2.5747 -2.6385 1.1842
C -1.6262 0.1232 -0.3600
C -0.8928 1.4085 0.0610
N -0.7948 2.4858 -0.9007
H 2.5081 -0.5780 -2.6677
H 4.0983 -0.4062 -1.9143
H 3.1898 1.0319 -2.4020
H 2.3781 -0.9370 -0.2155
H 3.0294 0.6910 0.0661
H 1.0728 1.5188 1.0637
H 0.8722 -0.9639 1.3696
H -1.1503 -2.7748 -0.2172
H -2.7970 -1.2625 3.2827
H -1.4835 -0.2134 2.8300
H -2.7036 0.1827 -0.2143
H -1.4199 -0.0937 -1.4063
H -1.3443 1.8031 0.9725
H -0.2928 2.1588 -1.7163
H -1.7144 2.7802 -1.1991

CCO[C@@H]1N[C@](O)(C(N)=O)C[C@H]1N, C7H15N3O3

Rotational constants (GHz): 1.328, 0.536, 0.434

28
CCO[C@@H]1N[C@](O)(C(N)=O)C[C@H]1N C7H15N3O3
C 3.5853 -0.0424 0.8242
C 2.2532 -0.1657 1.5381
O 1.2036 0.4704 0.8218
C 0.6283 -0.3564 -0.1830
N -0.0983 0.5035 -1.0802
C -1.5268 0.3794 -0.9094
O -2.1053 -0.3322 -1.9800
C -2.2205 1.7462 -0.8451
N -1.5218 2.7043 -0.2145
O -3.3439 1.8816 -1.3054
C -1.6544 -0.3733 0.4271
C -0.4307 -1.2934 0.4094
N -0.5509 -2.4790 -0.4337
H 3.5662 -0.5396 -0.1443
H 4.3746 -0.5004 1.4200
H 3.8311 1.0060 0.6678
H 2.0096 -1.2175 1.7166
H 2.2961 0.3289 2.5071
H 1.4059 -0.9171 -0.7039
H 0.1866 0.4714 -2.0452
H -2.9389 0.1277 -2.1654
H -1.9116 3.6256 -0.1466
H -0.5462 2.5403 -0.0304
H -2.6021 -0.9028 0.4784
H -1.5825 0.3295 1.2572
H -0.1434 -1.6104 1.4103
H -1.0064 -2.2303 -1.3049
H -1.1565 -3.1542 0.0140

CCO[C@@H]1N[C@@H](OC)[C@@]1(N)S, C6H14N2O2S

Rotational constants (GHz): 1.626, 0.641, 0.554

25
CCO[C@@H]1N[C@@H](OC)[C@@]1(N)S C6H14N2O2S
C -0.3140 1.5231 2.8624
C 0.3103 2.3222 1.7384
O 0.0937 1.7536 0.4477
C 0.8441 0.5879 0.2017
N 1.2695 0.4916 -1.1822
C 0.2034 -0.4114 -1.5466
O 0.6526 -1.4262 -2.3862
C -0.4065 -2.2596 -2.8211
C -0.0350 -0.6826 -0.0160
N -1.3487 -0.5824 0.5481
S 0.6990 -2.2206 0.5829
H -0.1197 2.0189 3.8137
H -1.3899 1.4379 2.7260
H 0.0968 0.5155 2.9080
H 1.3868 2.4322 1.8992
H -0.1249 3.3181 1.6845
H 1.6493 0.5022 0.9349
H 1.3610 1.3598 -1.6889
H -0.6901 0.0579 -1.9860
H 0.0162 -2.9649 -3.5296
H -0.8455 -2.8094 -1.9853
H -1.1851 -1.6723 -3.3162
H -1.9652 -1.2859 0.1648
H -1.7277 0.3394 0.3728
H 1.5698 -2.3450 -0.4272

CCO[C@@H]1N[C@@H](OC)[C@]1(N)S, C6H14N2O2S

Rotational constants (GHz): 1.679, 0.607, 0.528

25
CCO[C@@H]1N[C@@H](OC)[C@]1(N)S C6H14N2O2S
C -2.2942 2.3664 1.8418
C -2.0051 1.6514 0.5461
O -1.3024 0.4502 0.8554
C -0.9091 -0.2606 -0.2888
N -0.5836 -1.6371 0.0214
C 0.8445 -1.3970 0.0247
O 1.5340 -2.3983 -0.6497
C 2.9373 -2.1866 -0.6042
C 0.5810 -0.0601 -0.7384
N 0.8665 -0.2028 -2.1394
S 1.4301 1.4246 -0.1637
H -2.8775 1.7309 2.5049
H -1.3662 2.6311 2.3457
H -2.8551 3.2797 1.6502
H -2.9312 1.3962 0.0211
H -1.3991 2.2764 -0.1148
H -1.6577 -0.1311 -1.0790
H -1.0099 -2.0243 0.8505
H 1.2970 -1.2261 1.0096
H 3.2872 -2.1348 0.4302
H 3.2107 -1.2659 -1.1219
H 3.3982 -3.0355 -1.0988
H 0.6889 -1.1564 -2.4290
H 0.3081 0.4310 -2.6947
H 0.8075 1.4789 1.0209

CCO[C@@H]1N[C@H](OC)[C@]1(N)S, C6H14N2O2S

Rotational constants (GHz): 1.380, 0.637, 0.576

25
CCO[C@@H]1N[C@H](OC)[C@]1(N)S C6H14N2O2S
C 1.3890 -1.6314 -3.0284
C 0.8913 -1.7884 -1.6137
O 0.0263 -0.6965 -1.3323
C -0.4492 -0.7236 -0.0269
N -1.4861 0.2696 0.1721
C -0.8131 0.8896 1.3133
O -0.5350 2.2413 1.1511
C -1.7198 3.0118 1.1279
C 0.3998 -0.0480 1.1014
N 0.5821 -0.9352 2.2243
S 1.9594 0.7237 0.6065
H 0.5516 -1.6034 -3.7226
H 2.0372 -2.4648 -3.2953
H 1.9523 -0.7060 -3.1276
H 0.3393 -2.7278 -1.4922
H 1.7298 -1.7898 -0.9112
H -0.7217 -1.7481 0.2547
H -2.4251 -0.0728 0.3058
H -1.3110 0.7196 2.2750
H -1.4232 4.0504 1.0236
H -2.3498 2.7265 0.2834
H -2.2833 2.8882 2.0584
H 1.2457 -1.6644 1.9919
H 0.9591 -0.4266 3.0152
H 1.4544 1.5061 -0.3543

CCO[C@@H]1N[C@@H](SCCO)[C@H](N(C)C)[C@H]1O, C10H22N2O3S

Rotational constants (GHz): 0.659, 0.316, 0.240

38
CCO[C@@H]1N[C@@H](SCCO)[C@H](N(C)C)[C@H]1O C10H22N2O3S
C 1.5746 -2.0506 -3.7839
C 1.1857 -3.0106 -2.6768
O 1.0501 -2.3914 -1.4039
C -0.0452 -1.5011 -1.3059
N 0.2746 -0.1121 -1.5929
C 0.1888 0.7041 -0.3938
S -0.2393 2.4014 -0.8786
C 0.8850 3.4345 0.0964
C 0.3479 3.8570 1.4522
O 0.2891 2.7960 2.3710
C -0.9024 -0.0295 0.3950
N -1.0391 0.4092 1.7754
C -2.4014 0.2534 2.2761
C -0.0890 -0.2034 2.6968
C -0.5211 -1.4820 0.1428
O -1.5971 -2.3511 0.4271
H 1.7234 -2.5999 -4.7129
H 2.5036 -1.5374 -3.5375
H 0.7963 -1.3079 -3.9575
H 0.2511 -3.5199 -2.9325
H 1.9551 -3.7680 -2.5419
H -0.8388 -1.8598 -1.9705
H 1.1197 0.0186 -2.1254
H 1.1127 0.7636 0.1945
H 1.0611 4.3161 -0.5220
H 1.8342 2.9095 0.2113
H 1.0210 4.6026 1.8793
H -0.6319 4.3273 1.3180
H -0.3257 2.1135 2.0340
H -1.8508 0.1643 -0.1103
H -3.0900 0.7798 1.6186
H -2.7048 -0.7966 2.3403
H -2.4625 0.7008 3.2672
H -0.1459 0.3195 3.6495
H -0.2949 -1.2668 2.8658
H 0.9263 -0.0893 2.3219
H 0.3533 -1.7413 0.7473
H -1.2738 -3.2528 0.3658